Calculated weakest bonds of unstable molecules (gas phase, 298.15 K, from a machine-learned potential, ±2 kJ/mol)

{"molecule": "OOCOc1ccccc1", "weakest_bond": "O-O", "bond_dissociation_enthalpy_kj_per_mol": 184.5}
{"molecule": "CC(=O)Nc1cccnc1OO", "weakest_bond": "O-O", "bond_dissociation_enthalpy_kj_per_mol": 92.7}
{"molecule": "CC(OO)N(C)C", "weakest_bond": "O-O", "bond_dissociation_enthalpy_kj_per_mol": 192.9}
{"molecule": "OOCc1cccs1", "weakest_bond": "O-O", "bond_dissociation_enthalpy_kj_per_mol": 191.7}
{"molecule": "CN(CC(N)=O)[N+](=O)[O-]", "weakest_bond": "N-N", "bond_dissociation_enthalpy_kj_per_mol": 186.8}
{"molecule": "CC(=O)NC(C)OO", "weakest_bond": "O-O", "bond_dissociation_enthalpy_kj_per_mol": 192.2}
{"molecule": "OOCC=CC(F)(F)F", "weakest_bond": "O-O", "bond_dissociation_enthalpy_kj_per_mol": 182.7}